Reaction energies (calculated, gas phase, 298.15 K, machine-learned potential, ±3 kJ/mol):

reaction                                                                                    reaction enthalpy (kJ/mol)  ΔG (kJ/mol)
O=C1OCCC1[N+](=O)[O-] + 3 hydrogen, [H][H] = NC1CCOC1=O + 2 water, O                        -459                        -445
O=C1OCCC1[N+](=O)[O-] + chlorine, ClCl = O=C1OC(Cl)CC1[N+](=O)[O-] + hydrogen chloride, Cl  -125                        -122
O=C1OCCC1[N+](=O)[O-] + chlorine, ClCl = O=C1OCC(Cl)C1[N+](=O)[O-] + hydrogen chloride, Cl  -109                        -107